Conformers of COC[C@H](C(=O)NCS)N(C)C (calculated, gas phase, atoms numbered as in the SMILES, hydrogens last, machine-learned potential, ±0.1 kcal/mol):

| conformer | shape | ΔE (kcal/mol) |
| --- | --- | --- |
| 1 | C1-O2-C3-C4 179°; O2-C3-C4-C5 -174°; C3-C4-C5-O6 38°; C4-C5-N7-C8 -172°; C5-N7-C8-S9 75° | 0.00 |
| 2 | C1-O2-C3-C4 -169°; O2-C3-C4-C5 67°; C3-C4-C5-O6 78°; C4-C5-N7-C8 168°; C5-N7-C8-S9 -72° | 0.31 |
| 3 | C1-O2-C3-C4 79°; O2-C3-C4-C5 -180°; C3-C4-C5-O6 28°; C4-C5-N7-C8 172°; C5-N7-C8-S9 -75°; hydrogen bond N7-H···N10 2.14 Å | 0.89 |
| 4 | C1-O2-C3-C4 178°; O2-C3-C4-C5 -177°; C3-C4-C5-O6 27°; C4-C5-N7-C8 172°; C5-N7-C8-S9 -87°; hydrogen bond N7-H···N10 2.12 Å | 0.95 |
| 5 | C1-O2-C3-C4 -158°; O2-C3-C4-C5 62°; C3-C4-C5-O6 27°; C4-C5-N7-C8 174°; C5-N7-C8-S9 -76°; hydrogen bond N7-H···N10 2.17 Å | 1.35 |